**Conformers (calculated, isolated molecules, atoms numbered as in the SMILES, hydrogens last, from a machine-learned potential, ±0.4 kJ/mol)**

O=C(O)n1cccn1

conformer: shape, relative energy (kJ/mol)
1: O1-C2-O3-H9 180°; O1-C2-N4-C5 0°; hydrogen bond O3-H···N8 1.97 Å, 0.00
2: O1-C2-O3-H9 0°; O1-C2-N4-C5 -1°, 15.66
3: O1-C2-O3-H9 0°; O1-C2-N4-C5 180°, 21.35

O=C(O)n1ccnc1/C=N\O

1: O1-C2-O3-H12 0°; O1-C2-N4-C5 180°; N7-C8-C9-N10 1°; C9-N10-O11-H16 0°; hydrogen bond O11-H···N7 1.75 Å, 0.00
2: O1-C2-O3-H12 0°; O1-C2-N4-C5 0°; N7-C8-C9-N10 0°; C9-N10-O11-H16 0°; hydrogen bond O11-H···N7 1.74 Å, 3.31
3: O1-C2-O3-H12 7°; O1-C2-N4-C5 25°; N7-C8-C9-N10 -128°; C9-N10-O11-H16 176°, 18.59
4: O1-C2-O3-H12 1°; O1-C2-N4-C5 -159°; N7-C8-C9-N10 -124°; C9-N10-O11-H16 -180°, 19.07

O=C(O)n1ccnn1

1: O1-C2-O3-H9 -180°; O1-C2-N4-C5 -1°; hydrogen bond O3-H···N8 2.01 Å, 0.00
2: O1-C2-O3-H9 0°; O1-C2-N4-C5 -1°, 11.75
3: O1-C2-O3-H9 0°; O1-C2-N4-C5 180°, 17.84

O=C(O)n1cnc(O)n1

1: O1-C2-O3-H10 180°; O1-C2-N4-C5 0°; N6-C7-O8-H12 0°; hydrogen bond O3-H···N9 2.01 Å, 0.00
2: O1-C2-O3-H10 180°; O1-C2-N4-C5 0°; N6-C7-O8-H12 -180°; hydrogen bond O3-H···N9 2.03 Å, 5.05
3: O1-C2-O3-H10 0°; O1-C2-N4-C5 0°; N6-C7-O8-H12 0°, 13.02
4: O1-C2-O3-H10 0°; O1-C2-N4-C5 0°; N6-C7-O8-H12 -180°, 13.48
5: O1-C2-O3-H10 0°; O1-C2-N4-C5 179°; N6-C7-O8-H12 180°, 17.41

O=C(O)n1cnc2c1CCC2

1: O1-C2-O3-H12 0°; O1-C2-N4-C5 180°, 0.00
2: O1-C2-O3-H12 0°; O1-C2-N4-C5 0°, 0.27
3: O1-C2-O3-H12 -179°; O1-C2-N4-C5 2°, 21.12
4: O1-C2-O3-H12 -178°; O1-C2-N4-C5 -178°, 27.49

O=C(O)n1nc([C@H](F)[N+](=O)[O-])nc1[N+](=O)[O-]

1: O1-C2-O3-H17 179°; O1-C2-N4-N5 -180°; N5-C6-C7-F8 -118°; C6-C7-N9-O10 -55°; N12-C13-N14-O15 88°; hydrogen bond O3-H···N5 2.06 Å, 0.00
2: O1-C2-O3-H17 180°; O1-C2-N4-N5 -180°; N5-C6-C7-F8 62°; C6-C7-N9-O10 -61°; N12-C13-N14-O15 -91°; hydrogen bond O3-H···N5 2.06 Å, 0.78
3: O1-C2-O3-H17 0°; O1-C2-N4-N5 -178°; N5-C6-C7-F8 -115°; C6-C7-N9-O10 -55°; N12-C13-N14-O15 -93°, 2.29
4: O1-C2-O3-H17 1°; O1-C2-N4-N5 4°; N5-C6-C7-F8 -115°; C6-C7-N9-O10 126°; N12-C13-N14-O15 -95°, 5.95